# Conformers, calculated (isolated molecules, atoms numbered as in the SMILES, hydrogens last, machine-learned potential, ±0.1 kcal/mol)

## CC#C[C@@H](O)[C@H](O)CC(=O)O

conformer: shape | energy above the lowest (kcal/mol)
1: C3-C4-O5-H16 167°; C3-C4-C6-O7 -177°; C4-C6-O7-H18 174°; C4-C6-C8-C9 178°; C6-C8-C9-O10 -10°; hydrogen bond O5-H···O7 2.16 Å; hydrogen bond O7-H···O10 2.09 Å | 0.00
2: C3-C4-O5-H16 68°; C3-C4-C6-O7 -64°; C4-C6-O7-H18 70°; C4-C6-C8-C9 -169°; C6-C8-C9-O10 28° | 1.98
3: C3-C4-O5-H16 -42°; C3-C4-C6-O7 72°; C4-C6-O7-H18 -88°; C4-C6-C8-C9 78°; C6-C8-C9-O10 37°; hydrogen bond O7-H···O10 1.94 Å | 1.99
4: C3-C4-O5-H16 -46°; C3-C4-C6-O7 -175°; C4-C6-O7-H18 52°; C4-C6-C8-C9 -175°; C6-C8-C9-O10 142°; hydrogen bond O11-H···O7 1.81 Å | 2.35
5: C3-C4-O5-H16 37°; C3-C4-C6-O7 179°; C4-C6-O7-H18 47°; C4-C6-C8-C9 -87°; C6-C8-C9-O10 -35°; hydrogen bond O7-H···O5 2.24 Å | 2.36

## CC(C)(C)CSCc1ccc(F)cc1

1: C1-C2-C5-S6 63°; C2-C5-S6-C7 94°; C5-S6-C7-C8 56°; S6-C7-C8-C9 63° | 0.00
2: C1-C2-C5-S6 58°; C2-C5-S6-C7 129°; C5-S6-C7-C8 -63°; S6-C7-C8-C9 111° | 0.18
3: C1-C2-C5-S6 -62°; C2-C5-S6-C7 176°; C5-S6-C7-C8 -62°; S6-C7-C8-C9 118° | 0.36
4: C1-C2-C5-S6 -59°; C2-C5-S6-C7 98°; C5-S6-C7-C8 -179°; S6-C7-C8-C9 89° | 1.25
5: C1-C2-C5-S6 -61°; C2-C5-S6-C7 -180°; C5-S6-C7-C8 -180°; S6-C7-C8-C9 89° | 1.53

## O=C/C=C/C=N/OC(F)(F)F

1: O1-C2-C3-C4 180°; C3-C4-C5-N6 -179°; C5-N6-O7-C8 180°; N6-O7-C8-F9 61° | 0.00
2: O1-C2-C3-C4 0°; C3-C4-C5-N6 179°; C5-N6-O7-C8 180°; N6-O7-C8-F9 -61° | 1.83
3: O1-C2-C3-C4 180°; C3-C4-C5-N6 0°; C5-N6-O7-C8 -180°; N6-O7-C8-F9 62° | 3.07
4: O1-C2-C3-C4 0°; C3-C4-C5-N6 0°; C5-N6-O7-C8 180°; N6-O7-C8-F9 -61° | 4.19